Bond strengths (computed, isolated molecules, 298.15 K, ±0.02 eV)

O=CCC(CCl)COc1ccccc1

bond  radicals formed                                  bond dissociation enthalpy (eV)
C-O   [CH2]C(CCl)CC=O + phenoxy radical ([O]c1ccccc1)  2.952
C-C   [CH2]C=O + ClC[CH]COc1ccccc1                     3.593
C-C   formyl radical ([CH]=O) + [CH2]C(CCl)COc1ccccc1  3.656
C-Cl  [CH2]C(CC=O)COc1ccccc1 + chlorine atom ([Cl])    3.714
C-C   O=CC[CH]CCl + [CH2]Oc1ccccc1                     3.774
C-C   O=CC[CH]COc1ccccc1 + [CH2]Cl                     3.865
C-H   O=[C]CC(CCl)COc1ccccc1 + hydrogen atom ([H])     3.899
C-H   O=C[CH]C(CCl)COc1ccccc1 + hydrogen atom ([H])    3.998
C-H   O=CCC([CH]Oc1ccccc1)CCl + hydrogen atom ([H])    4.193
C-H   O=CCC([CH]Cl)COc1ccccc1 + hydrogen atom ([H])    4.253
C-H   O=CC[C](CCl)COc1ccccc1 + hydrogen atom ([H])     4.273
C-O   [O]CC(CCl)CC=O + phenyl radical ([c]1ccccc1)     4.414
C-H   O=CCC(CCl)COc1c[c]ccc1 + hydrogen atom ([H])     4.877
C-H   O=CCC(CCl)COc1[c]cccc1 + hydrogen atom ([H])     4.881
C-H   O=CCC(CCl)COc1cc[c]cc1 + hydrogen atom ([H])     4.928

O=CCC(CF)CC(F)(F)F

bond  radicals formed                                bond dissociation enthalpy (eV)
C-C   [CH2]C=O + FC[CH]CC(F)(F)F                     3.564
C-C   formyl radical ([CH]=O) + [CH2]C(CF)CC(F)(F)F  3.636
C-H   O=[C]CC(CF)CC(F)(F)F + hydrogen atom ([H])     3.904
C-C   O=CC[CH]CC(F)(F)F + [CH2]F                     3.923
C-C   O=CC[CH]CF + [CH2]C(F)(F)F                     3.963
C-H   O=C[CH]C(CF)CC(F)(F)F + hydrogen atom ([H])    3.977
C-H   O=CC[C](CF)CC(F)(F)F + hydrogen atom ([H])     4.268
C-H   O=CCC([CH]F)CC(F)(F)F + hydrogen atom ([H])    4.356
C-C   [CH2]C(CF)CC=O + F[C](F)F                      4.363
C-H   O=CCC([CH]C(F)(F)F)CF + hydrogen atom ([H])    4.425
C-F   [CH2]C(CC=O)CC(F)(F)F + fluorine atom ([F])    4.943
C-F   O=CCC(CF)C[C](F)F + fluorine atom ([F])        5.485

O=CCC(CF)CCCO

bond  radicals formed                             bond dissociation enthalpy (eV)
C-C   [CH2]C=O + OCCC[CH]CF                       3.657
C-C   formyl radical ([CH]=O) + [CH2]C(CF)CCCO    3.736
C-C   [CH2]CC(CF)CC=O + [CH2]O                    3.798
C-C   O=CC[CH]CCCO + [CH2]F                       3.896
C-H   O=[C]CC(CF)CCCO + hydrogen atom ([H])       3.931
C-C   O=CC[CH]CF + [CH2]CCO                       3.938
C-C   [CH2]C(CF)CC=O + [CH2]CO                    3.967
C-H   O=C[CH]C(CF)CCCO + hydrogen atom ([H])      3.970
C-H   O=CCC(CF)CC[CH]O + hydrogen atom ([H])      4.096
C-O   [CH2]CCC(CF)CC=O + hydroxyl radical ([OH])  4.166
C-H   O=CC[C](CF)CCCO + hydrogen atom ([H])       4.181
C-H   O=CCC([CH]CCO)CF + hydrogen atom ([H])      4.243
C-H   O=CCC(CF)C[CH]CO + hydrogen atom ([H])      4.315
C-H   O=CCC([CH]F)CCCO + hydrogen atom ([H])      4.324
O-H   [O]CCCC(CF)CC=O + hydrogen atom ([H])       4.642
C-F   [CH2]C(CC=O)CCCO + fluorine atom ([F])      5.024